Tautomeric equilibria (calculated, gas phase, 298.15 K, ±1 to 3 kJ/mol)

tautomer A	tautomer B	ΔH (A to B) (kJ/mol)	ΔG (A to B) (kJ/mol)	B at equilibrium (%)
CCNC(=O)C(CN)CC(F)(F)F	CCNC(O)=C(CN)CC(F)(F)F	87	88	<1
CCNC(=O)C(CN)CC(F)(F)F	CCN=C(O)C(CN)CC(F)(F)F	53	56	<1
CSC=CO	CSCC=O	-21	-22	>99
NC(=O)c1nnc(C(N)S(N)(=O)=O)o1	N=C(O)c1nnc(C(N)S(N)(=O)=O)o1	53	55	<1